## Calculated electron affinities of radicals (gas phase, 298.15 K, from a machine-learned potential, ±2 kJ/mol)

| radical | anion | electron affinity (kJ/mol) |
| --- | --- | --- |
| CC(C)c1cncc(C[NH])c1 | CC(C)c1cncc(C[NH-])c1 | 111.6 |
| CC(C)c1cncc(C([NH])=O)c1 | CC(C)c1cncc(C([NH-])=O)c1 | 312.4 |